Relaxed molecules, computed positions (bohr). Atoms in the order of the SMILES, hydrogens last

atom x y z
C1 -2.995 10.076 3.413
C2 -2.692 7.654 2.133
C3 -2.409 5.634 1.101
C4 -2.134 3.292 -0.186
C5 -0.419 1.501 0.425
C6 -0.221 -0.859 -1.048
C7 2.065 -2.161 -1.176
C8 2.337 -4.358 -2.602
C9 0.272 -5.309 -3.921
O10 0.311 -7.436 -5.359
C11 2.623 -8.774 -5.468
C12 -2.048 -4.057 -3.784
C13 -2.282 -1.876 -2.370
C14 1.406 1.913 2.535
C15 0.447 2.475 5.146
C16 1.657 -0.033 4.593
H17 -2.619 9.886 5.427
H18 -1.690 11.472 2.652
H19 -4.908 10.796 3.180
H20 -3.362 2.998 -1.796
H21 3.682 -1.451 -0.148
H22 4.148 -5.294 -2.655
H23 4.124 -7.610 -6.269
H24 3.191 -9.428 -3.596
H25 2.286 -10.388 -6.684
H26 -3.646 -4.846 -4.780
H27 -4.112 -0.973 -2.247
H28 3.134 2.874 2.002
H29 -1.577 2.519 5.393
H30 1.484 3.827 6.269
H31 0.434 -1.665 4.472
H32 3.516 -0.400 5.346

SMILES: CC#C/C=C(/c1ccc(OC)cc1)C1CC1

atom x y z
C1 -0.415 -7.037 4.616
N2 -0.834 -4.343 5.008
C3 -2.252 -3.777 7.300
C4 -1.650 -3.094 2.933
C5 -2.350 -1.956 1.080
C6 -3.065 -0.514 -1.158
C7 -1.048 1.250 -2.176
C8 -1.575 2.659 -4.339
C9 0.208 4.297 -5.350
C10 2.551 4.531 -4.187
C11 4.508 6.309 -5.199
F12 6.767 5.187 -5.419
F13 4.843 8.307 -3.675
F14 3.899 7.214 -7.478
C15 3.099 3.141 -2.028
C16 1.305 1.506 -1.029
H17 0.557 -7.797 6.263
H18 -2.192 -8.067 4.349
H19 0.768 -7.304 2.961
H20 -4.159 -4.580 7.247
H21 -2.391 -1.742 7.522
H22 -1.243 -4.559 8.912
H23 -3.612 -1.818 -2.661
H24 -4.754 0.596 -0.735
H25 -3.398 2.471 -5.248
H26 -0.214 5.377 -7.027
H27 4.928 3.325 -1.135
H28 1.721 0.416 0.646

SMILES: CN(C)C#CCc1ccc(C(F)(F)F)cc1

atom x y z
O1 -0.717 -4.015 -3.840
C2 -1.454 -2.287 -2.537
C3 -2.644 0.015 -3.716
Br4 -6.090 0.423 -2.523
C5 -1.101 -2.423 0.332
O6 0.053 -4.714 0.953
C7 0.442 -0.182 1.209
C8 -0.710 2.038 2.012
C9 0.802 4.068 2.715
N10 3.323 4.019 2.674
C11 4.407 1.866 1.922
C12 3.068 -0.268 1.174
H13 -1.643 1.727 -3.192
H14 -2.724 -0.222 -5.748
H15 -2.977 -2.306 1.194
H16 0.278 -5.616 -0.620
H17 -2.747 2.191 2.107
H18 -0.053 5.813 3.351
H19 6.450 1.845 1.918
H20 4.042 -1.970 0.617

SMILES: O=C(CBr)[C@@H](O)c1ccncc1

atom x y z
O1 1.417 -8.260 -3.646
N2 1.777 -7.642 -1.451
O3 2.574 -9.047 0.200
C4 1.208 -5.022 -0.741
C5 1.642 -4.263 1.731
C6 1.112 -1.784 2.381
C7 0.161 -0.098 0.589
C8 -0.404 2.572 1.392
O9 -1.174 4.028 -0.695
B10 -1.842 6.506 -0.413
O11 -2.550 7.730 -2.554
O12 -1.836 7.789 1.838
C13 -0.259 -0.908 -1.875
C14 0.267 -3.391 -2.557
H15 2.382 -5.595 3.084
H16 1.445 -1.154 4.296
H17 1.297 3.381 2.252
H18 -1.889 2.528 2.833
H19 -2.987 9.455 -2.227
H20 -1.318 6.826 3.274
H21 -0.986 0.409 -3.250
H22 -0.034 -4.066 -4.457

SMILES: O=[N+]([O-])c1ccc(COB(O)O)cc1

atom x y z
O1 -4.945 -0.742 -0.893
C2 -3.141 0.235 -1.892
C3 -0.485 -0.053 -1.084
C4 0.062 -1.526 0.898
C5 2.573 -2.007 1.946
C6 4.790 -1.057 0.851
C7 7.125 -1.542 1.923
C8 7.231 -2.999 4.103
N9 9.706 -3.513 5.246
O10 11.562 -2.571 4.245
O11 9.757 -4.851 7.127
C12 5.087 -3.981 5.234
C13 2.761 -3.473 4.135
O14 -3.295 1.752 -3.923
C15 -5.804 2.163 -4.870
C16 -7.170 4.110 -3.346
C17 -8.972 5.799 -4.580
O18 -6.518 6.675 -3.878
H19 0.918 0.975 -2.149
H20 -1.513 -2.450 1.831
H21 4.695 0.066 -0.850
H22 8.848 -0.825 1.108
H23 5.257 -5.103 6.925
H24 1.058 -4.215 4.990
H25 -5.543 2.838 -6.791
H26 -6.836 0.384 -4.858
H27 -7.411 3.692 -1.358
H28 -9.282 5.634 -6.597
H29 -10.517 6.579 -3.494

SMILES: O=C(/C=C/c1ccc([N+](=O)[O-])cc1)OC[C@@H]1CO1

atom x y z
C1 2.300 6.690 2.522
C2 1.474 3.942 2.347
C3 -1.269 3.723 1.493
N4 -2.197 1.153 1.188
C5 -2.416 -0.299 3.490
C6 -1.263 -0.128 -0.895
C7 -0.790 -2.608 -1.015
O8 -0.052 -3.577 -3.350
C9 0.370 -6.092 -3.468
C10 1.168 -6.834 -6.081
O11 0.132 -7.504 -1.702
H12 4.255 6.850 3.141
H13 2.137 7.625 0.693
H14 1.127 7.729 3.862
H15 2.671 2.919 1.014
H16 1.702 3.022 4.180
H17 -2.501 4.675 2.848
H18 -1.505 4.690 -0.316
H19 -0.598 -1.048 4.148
H20 -3.213 0.897 4.961
H21 -3.684 -1.891 3.179
H22 -0.981 1.021 -2.564
H23 -0.963 -3.969 0.482
H24 -0.263 -6.256 -7.439
H25 2.917 -5.868 -6.568
H26 1.439 -8.863 -6.157

SMILES: CCCN(C)/C=C/OC(C)=O